**Enthalpies of isomers (computed, gas phase, 298.15 K)**

**C9H14O3 (±0.5 kcal/mol)**

{"isomer": "COC(=O)[C@H]1CCC[C@@H](C=O)C1", "relative_enthalpy_kcal_per_mol": 16.8}
{"isomer": "CC(=O)[C@H]1CCC[C@H](C(=O)O)C1", "relative_enthalpy_kcal_per_mol": 0.0}

**C9H14N8OS (±0.3 kcal/mol)**

{"isomer": "C/C=C(\\OCCS)n1cnnc1N(C)c1nn[nH]n1", "relative_enthalpy_kcal_per_mol": 0.9}
{"isomer": "C/C=C(/OCCS)n1cnnc1N(C)c1nn[nH]n1", "relative_enthalpy_kcal_per_mol": 0.0}

**C9H11NOS (±0.5 kcal/mol)**

{"isomer": "C=C(C)c1cccnc1[S@](C)=O", "relative_enthalpy_kcal_per_mol": 45.6}
{"isomer": "COC[C@H](C#N)Cc1cccs1", "relative_enthalpy_kcal_per_mol": 33.2}
{"isomer": "CSCC(=O)Cc1ccncc1", "relative_enthalpy_kcal_per_mol": 17.9}
{"isomer": "COc1ccc(CC(N)=S)cc1", "relative_enthalpy_kcal_per_mol": 17.2}
{"isomer": "CSCC(=O)Nc1ccccc1", "relative_enthalpy_kcal_per_mol": 1.4}
{"isomer": "CSc1cccc(NC(C)=O)c1", "relative_enthalpy_kcal_per_mol": 0.0}

**C15H27O2PS (±0.3 kcal/mol)**

{"isomer": "CP(C)[C@H]1CCC[C@@]2(C(=O)O)[C@H]1CS[C@H]2C(C)(C)C", "relative_enthalpy_kcal_per_mol": 9.5}
{"isomer": "CP(C)[C@H]1CCC[C@]2(C(=O)O)[C@H](C(C)(C)C)SC[C@H]12", "relative_enthalpy_kcal_per_mol": 1.5}
{"isomer": "CP(C)[C@H]1CCC[C@]2(C(=O)O)[C@H]1CS[C@H]2C(C)(C)C", "relative_enthalpy_kcal_per_mol": 0.2}
{"isomer": "CP(C)[C@H]1CCC[C@]2(C(=O)O)[C@H]1CS[C@@H]2C(C)(C)C", "relative_enthalpy_kcal_per_mol": 0.0}

**C7H9ClO (±0.4 kcal/mol)**

{"isomer": "ClCC1=C[C@H]([C@H]2CO2)C1", "relative_enthalpy_kcal_per_mol": 56.0}
{"isomer": "Cl/C=C/[C@H]1C[C@H]1[C@H]1CO1", "relative_enthalpy_kcal_per_mol": 55.5}
{"isomer": "CO[C@@H]1C=C[C@H](Cl)C=C1", "relative_enthalpy_kcal_per_mol": 26.8}
{"isomer": "CC(=O)/C=C(\\Cl)C1CC1", "relative_enthalpy_kcal_per_mol": 26.7}
{"isomer": "CC(=O)C[C@H]1C=C(Cl)C1", "relative_enthalpy_kcal_per_mol": 25.5}
{"isomer": "OC[C@@H]1C=C[C@H](Cl)C=C1", "relative_enthalpy_kcal_per_mol": 16.3}
{"isomer": "O[C@@H]1C=C[C@H](CCl)C=C1", "relative_enthalpy_kcal_per_mol": 15.8}
{"isomer": "CC(=O)C1=CCC[C@H]1Cl", "relative_enthalpy_kcal_per_mol": 0.0}

**C11H7F3O2 (±0.7 kcal/mol)**

{"isomer": "FC(F)(F)Oc1ccc(-c2ccco2)cc1", "relative_enthalpy_kcal_per_mol": 4.5}
{"isomer": "FC(F)(F)Oc1cccc(-c2ccco2)c1", "relative_enthalpy_kcal_per_mol": 4.4}
{"isomer": "Oc1oc(-c2ccccc2)cc1C(F)(F)F", "relative_enthalpy_kcal_per_mol": 0.0}